Proton affinities, calculated (gas phase, 298.15 K, ±2 kJ/mol)

OCc1nc(C2CC2)cs1

ion formed,atom,proton affinity (kJ/mol)
OCc1[nH+]c(C2CC2)cs1,N,940

O=C(Cl)CC(F)(F)F

ion formed,atom,proton affinity (kJ/mol)
[OH+]=C(Cl)CC(F)(F)F,O,709